Conformers of CS[C@@H]1CS[C@@H](C(=O)[C@@H]2CCc3[nH]ncc32)[C@H]2OC[C@@H]21 (computed, isolated molecules, atoms numbered as in the SMILES, hydrogens last, from a machine-learned potential, ±0.1 kcal/mol)

conformer  shape                                                                                                                                energy above the lowest (kcal/mol)
1          C1-S2-C3-C4 -154°; S5-C6-C7-O8 50°; C6-C7-C9-C10 81°; S2 on C3 axial; C7 on C6 axial; O18 on C17 equatorial; C19 on C20 equatorial   0.00
2          C1-S2-C3-C4 -70°; S5-C6-C7-O8 35°; C6-C7-C9-C10 -169°; S2 on C3 axial; C7 on C6 axial; O18 on C17 equatorial; C19 on C20 equatorial  0.61
3          C1-S2-C3-C4 -70°; S5-C6-C7-O8 15°; C6-C7-C9-C10 147°; S2 on C3 axial; C7 on C6 axial; O18 on C17 equatorial; C19 on C20 equatorial   0.62
4          C1-S2-C3-C4 -154°; S5-C6-C7-O8 47°; C6-C7-C9-C10 -55°; S2 on C3 axial; C7 on C6 axial; O18 on C17 equatorial; C19 on C20 equatorial  1.01